## Computed enthalpies of isomers of C4H5BN2O6 (isolated molecules, 298.15 K, from a machine-learned potential, ±1 kJ/mol)

isomer	enthalpy above the lowest of these (kJ/mol)
O=C1NC(=O)[C@@H](B(O)O)[C@H]1[N+](=O)[O-]	0
O=C1NC(=O)[C@H]([N+](=O)[O-])[C@H]1B(O)O	2